Computed geometry (isolated molecules, Å, at the energy minimum)

31
C10H17NO3
H -1.44 0.84 -3.39
H 1.66 -0.27 2.66
O 0.43 -0.68 1.06
C -1.10 0.80 0.05
H -1.83 0.01 0.26
C -1.79 0.87 -2.36
H -3.40 3.10 -0.51
N -2.89 2.25 -0.69
H -1.00 2.93 0.05
H 1.31 -3.10 0.11
C 0.06 0.62 0.99
H 0.61 -2.78 2.42
H 3.14 -1.82 -0.69
H -3.32 2.34 -2.72
C 1.62 -0.95 1.82
H 0.16 1.36 -1.60
C -2.45 2.21 -2.08
H 4.14 -2.22 0.72
H -2.11 2.27 1.25
H 2.57 -4.01 0.96
C 3.13 -1.97 0.39
O 0.61 1.51 1.59
C -0.63 0.63 -1.40
O 2.75 -0.74 1.03
H -0.20 -0.36 -1.55
C 2.12 -3.03 0.83
H -2.54 0.08 -2.23
C -1.76 2.15 0.23
H -1.74 3.01 -2.31
H 2.29 -2.62 2.96
C 1.60 -2.43 2.14
SMILES: O=C(O[C@H]1CCCO1)[C@@H]1CCCNC1